Bond strengths (calculated, gas phase, 298.15 K, some bonds left out, machine-learned potential, ±0.02 eV)

CSc1csc(Cc2ccccc2)n1:

bond: radicals formed | bond dissociation enthalpy (eV)
C-S: methyl radical, [CH3] + [S]c1csc(Cc2ccccc2)n1 | 2.894
C-S: C[S] + [c]1csc(Cc2ccccc2)n1 | 3.823
C-C: CSc1cs[c]n1 + benzyl radical, [CH2]c1ccccc1 | 3.985
C-C: [CH2]c1nc(SC)cs1 + phenyl radical, [c]1ccccc1 | 3.840
C-H: [CH2]Sc1csc(Cc2ccccc2)n1 + hydrogen atom, [H] | 4.106
C-H: CSc1[c]sc(Cc2ccccc2)n1 + hydrogen atom, [H] | 5.138
C-H: CSc1csc([CH]c2ccccc2)n1 + hydrogen atom, [H] | 3.413
C-H: CSc1csc(Cc2[c]cccc2)n1 + hydrogen atom, [H] | 4.888
C-H: CSc1csc(Cc2c[c]ccc2)n1 + hydrogen atom, [H] | 4.883
C-H: CSc1csc(Cc2cc[c]cc2)n1 + hydrogen atom, [H] | 4.895

CSc1csc(Cl)n1:

C-S: methyl radical, [CH3] + [S]c1csc(Cl)n1 | 2.924
C-S: C[S] + Clc1n[c]cs1 | 3.838
C-Cl: CSc1cs[c]n1 + chlorine atom, [Cl] | 4.020
C-H: [CH2]Sc1csc(Cl)n1 + hydrogen atom, [H] | 4.114
C-H: CSc1[c]sc(Cl)n1 + hydrogen atom, [H] | 5.174

CSc1csc(N(C)C)n1:

C-S: methyl radical, [CH3] + CN(C)c1nc([S])cs1 | 2.818
C-S: C[S] + CN(C)c1n[c]cs1 | 3.832
C-N: CSc1cs[c]n1 + C[N]C | 4.336
C-N: C[N]c1nc(SC)cs1 + methyl radical, [CH3] | 2.925
C-H: [CH2]Sc1csc(N(C)C)n1 + hydrogen atom, [H] | 4.102
C-H: CSc1[c]sc(N(C)C)n1 + hydrogen atom, [H] | 4.918